Geometry and vibrations (computed, gas phase, Å, at the energy minimum):

**N#Cc1ccc([P@H]C[C@H]2CO2)cc1, C10H10NOP**

Vibrational wavenumbers, cm⁻¹: 31, 38, 63, 106, 122, 144, 194, 260, 271, 345, 370, 402, 429, 481, 548, 559, 575, 651, 663, 725, 745, 793, 808, 845, 861, 872, 889, 957, 966, 980, 995, 1040, 1079, 1102, 1122, 1128, 1164, 1180, 1202, 1224, 1228, 1256, 1293, 1295, 1337, 1424, 1432, 1459, 1530, 1532, 1593, 1644, 2281, 2426, 3045, 3098, 3112, 3138, 3178, 3189, 3208, 3208, 3209
Zero-point energy: 110.1 kcal/mol
Entropy at 298.15 K (vibrations below 60 cm^-1 counted as 60): 465.5 J/(mol K)
Rotational constants (GHz): 1.409, 0.373, 0.325

23
N#Cc1ccc([P@H]C[C@H]2CO2)cc1
C -0.192 0.140 -1.378
C 3.016 -1.001 -2.874
C 0.254 1.069 -0.432
O -2.573 -0.852 0.874
H -2.070 1.653 -0.031
N 3.773 -1.570 -3.541
H 0.365 -1.253 -2.917
C 2.079 -0.298 -2.046
P -0.887 1.996 0.655
H 1.984 2.040 0.397
H -0.509 -1.163 1.175
C 2.540 0.625 -1.106
H -1.249 -0.064 -1.472
H -1.938 1.140 2.636
C -2.435 -1.448 2.170
C -1.103 0.772 2.037
C 1.627 1.307 -0.314
H 3.600 0.809 -1.010
C -1.359 -0.639 1.599
H -2.359 -2.528 2.168
H -0.209 0.814 2.662
C 0.711 -0.537 -2.186
H -3.066 -1.015 2.936

**C#CC/C=C/C=C/OC(C)=O, C9H10O2**

Vibrational wavenumbers, cm⁻¹: 33, 55, 56, 75, 114, 128, 154, 232, 248, 285, 322, 363, 373, 469, 513, 597, 646, 650, 656, 683, 777, 862, 883, 931, 946, 964, 1009, 1010, 1048, 1071, 1143, 1180, 1238, 1248, 1263, 1313, 1334, 1338, 1376, 1411, 1474, 1480, 1487, 1678, 1725, 1818, 2179, 3030, 3059, 3067, 3142, 3152, 3162, 3176, 3185, 3227, 3462
Zero-point energy: 103.6 kcal/mol
Entropy at 298.15 K (vibrations below 60 cm^-1 counted as 60): 467.8 J/(mol K)
Rotational constants (GHz): 3.237, 0.341, 0.310

21
C#CC/C=C/C=C/OC(C)=O
C -4.419 -1.440 -1.052
H -4.255 -2.467 -0.733
C -3.424 -0.544 -0.384
C 3.187 2.636 1.951
H 2.962 3.467 2.572
H 4.365 0.889 -0.449
C 3.752 0.551 0.390
H -1.417 0.622 0.473
O -2.158 -0.940 -0.693
H 2.747 -1.015 -0.780
C -1.122 -0.209 -0.150
C 1.270 0.166 0.119
C 0.137 -0.560 -0.419
H 1.064 1.016 0.760
H 4.373 -0.155 0.947
C 3.451 1.694 1.246
H 0.321 -1.414 -1.059
H -5.421 -1.121 -0.793
C 2.539 -0.165 -0.139
O -3.675 0.391 0.324
H -4.278 -1.403 -2.130

**C#CC/C=C/C=C\OC(C)=O, C9H10O2**

Vibrational wavenumbers, cm⁻¹: 30, 42, 52, 74, 127, 131, 168, 219, 230, 282, 323, 375, 434, 494, 597, 619, 643, 651, 660, 676, 760, 824, 883, 946, 948, 965, 996, 1009, 1054, 1071, 1074, 1164, 1239, 1242, 1262, 1288, 1334, 1362, 1407, 1424, 1472, 1480, 1487, 1672, 1722, 1819, 2180, 3030, 3059, 3067, 3142, 3150, 3182, 3185, 3191, 3245, 3465
Zero-point energy: 103.8 kcal/mol
Entropy at 298.15 K (vibrations below 60 cm^-1 counted as 60): 465.0 J/(mol K)
Rotational constants (GHz): 2.026, 0.464, 0.379

21
C#CC/C=C/C=C\OC(C)=O
H 1.595 1.054 3.720
C 3.079 -0.968 -1.887
C -1.960 1.078 2.605
C 0.583 1.061 3.403
O 1.393 -1.336 -3.566
H -2.367 2.085 2.727
H -0.730 -0.873 -2.907
H 3.316 0.044 -1.564
H 3.131 -1.614 -1.013
H -3.193 0.633 0.844
H -0.167 0.243 0.682
C -1.462 -0.172 -1.018
C -1.195 0.246 0.345
C -2.164 0.631 1.184
C 1.695 -1.002 -2.454
C -0.533 -0.564 -1.893
H -2.545 0.438 3.271
H 3.784 -1.298 -2.640
H -2.485 -0.169 -1.368
C -0.568 1.073 3.047
O 0.795 -0.591 -1.518

**C#CC/C=C\C=C/OC(C)=O, C9H10O2**

Vibrational wavenumbers, cm⁻¹: 20, 35, 40, 77, 86, 142, 159, 197, 256, 314, 330, 413, 469, 525, 560, 598, 636, 646, 655, 702, 753, 802, 918, 938, 947, 958, 990, 1005, 1016, 1072, 1083, 1153, 1236, 1254, 1258, 1286, 1321, 1381, 1411, 1463, 1473, 1480, 1487, 1658, 1717, 1822, 2178, 3038, 3067, 3107, 3142, 3170, 3185, 3191, 3206, 3246, 3464
Zero-point energy: 104.0 kcal/mol
Entropy at 298.15 K (vibrations below 60 cm^-1 counted as 60): 464.9 J/(mol K)
Rotational constants (GHz): 4.076, 0.332, 0.320

21
C#CC/C=C\C=C/OC(C)=O
O -2.887 -2.869 -0.709
C -0.447 0.301 -0.695
H -0.460 0.931 -1.572
C -2.147 -3.488 1.497
C 2.816 2.934 -0.931
H 0.825 2.538 -1.438
C 3.977 3.066 -1.222
H 1.875 1.786 1.368
H -1.929 -0.992 -1.545
C -1.275 -0.748 -0.724
C 1.414 2.754 -0.548
O -1.333 -1.612 0.348
H 0.422 -0.074 1.244
H -2.806 -4.341 1.391
H -2.456 -2.879 2.344
C -2.197 -2.664 0.249
H -1.126 -3.816 1.681
H 1.041 3.699 -0.146
C 1.257 1.675 0.487
C 0.436 0.617 0.411
H 4.998 3.182 -1.488